A distorted molecule, computed positions (Å), displacements from the relaxed shape (Å), forces (eV/Å, ±0.009) and work on the way back, half of force times distance (eV). Atoms in the order of the SMILES, hydrogens last

C#Cc1cc(P(C)C)no1:

Positions:
C1 -0.611 -2.854 -4.093
C2 -0.238 -1.933 -3.004
C3 0.169 -1.113 -1.980
C4 0.205 -1.181 -0.635
C5 0.484 -0.043 -0.119
P6 0.808 0.223 1.601
C7 0.943 2.187 1.582
C8 -1.160 0.426 2.405
N9 0.461 0.985 -1.010
O10 0.220 0.241 -2.160
H11 -0.706 -3.238 -4.807
H12 0.027 -2.125 -0.154
H13 1.017 2.678 2.548
H14 1.955 2.647 0.909
H15 0.166 2.627 0.977
H16 -1.221 -0.723 2.217
H17 -1.715 0.801 1.863
H18 -0.996 0.605 3.356

Displacements:
C1 -0.214 -0.133 -0.181
C2 -0.053 0.029 -0.004
C3 0.098 -0.027 -0.062
C4 0.042 0.110 -0.056
C5 0.037 -0.045 -0.066
P6 0.042 -0.209 -0.087
C7 0.046 -0.064 0.050
C8 -0.203 0.143 0.089
N9 -0.058 0.089 0.002
O10 -0.064 0.026 0.046
H11 -0.123 0.148 -0.089
H12 -0.032 0.098 -0.100
H13 0.056 0.007 0.012
H14 0.148 0.145 -0.084
H15 0.120 -0.053 -0.029
H16 0.046 0.038 -0.081
H17 -0.059 -0.077 0.134
H18 -0.021 -0.014 0.004

Forces:
C1 5.689 17.830 27.804
C2 -2.964 -8.106 -10.117
C3 -1.139 2.933 0.919
C4 -0.756 -8.176 -0.997
C5 0.470 7.004 2.728
P6 -1.516 3.565 2.429
C7 3.577 0.354 -2.677
C8 11.647 -11.729 2.857
N9 -0.006 -3.197 -0.173
O10 0.459 1.618 -3.338
H11 -2.564 -10.075 -18.517
H12 0.325 -0.032 0.501
H13 -0.126 -0.474 0.186
H14 -2.529 -1.684 2.039
H15 -0.635 -0.138 0.099
H16 -0.805 1.689 0.954
H17 -9.470 7.398 -9.053
H18 0.341 1.221 4.359

Work:
C1 4.311
C2 0.019
C3 0.124
C4 0.438
C5 0.239
P6 0.510
C7 -0.004
C8 1.894
N9 0.142
O10 0.070
H11 -0.236
H12 0.032
H13 0.004
H14 0.395
H15 0.036
H16 0.025
H17 0.612
H18 0.003

Sum of the work: 8.613 eV. Energy above the relaxed shape: 8.697 eV